## Calculated bonds broken and formed (gas phase, 298.15 K, bond dissociation enthalpies in kJ/mol, ±2 kJ/mol)

O=[N+]([O-])c1cc(C(F)F)[nH]n1 + [H][H] (hydrogen) → O=[NH+][O-] + FC(F)c1ccn[nH]1: ΔH -47 kJ/mol
  broken: N-C in O=[N+]([O-])c1cc(C(F)F)[nH]n1 306, H-H in [H][H] (hydrogen) 435
  formed: N-H in O=[NH+][O-] 294, C-H in FC(F)c1ccn[nH]1 494